# Computed bond lengths and angles (isolated molecules, atoms numbered as in the SMILES, hydrogens last)

## FC(F)(F)O[C@@]12CCCN[C@@H]1O[C@@H](NCc1ccccc1)C2

bond: length (Å)
F1-C2: 1.341
C2-F3: 1.326
C2-F4: 1.341
C2-O5: 1.332
O5-C6: 1.459
C6-C7: 1.522
C7-C8: 1.525
C8-C9: 1.517
C9-N10: 1.458
N10-C11: 1.451
C11-O12: 1.396
O12-C13: 1.454
C13-N14: 1.425
N14-C15: 1.464
C15-C16: 1.504
C16:C17: 1.392
C17:C18: 1.393
C18:C19: 1.389
C19:C20: 1.393
C20:C21: 1.389
C13-C22: 1.542
C11-C6: 1.534
C21:C16: 1.396
C22-C6: 1.527

angle: value (degrees)
F1-C2-F3: 107.2
F1-C2-F4: 106.2
F1-C2-O5: 113.2
F3-C2-F4: 107.9
F3-C2-O5: 108.2
F4-C2-O5: 113.9
C2-O5-C6: 120.9
O5-C6-C7: 111.6
O5-C6-C11: 102.1
O5-C6-C22: 109.5
C7-C6-C11: 113.5
C7-C6-C22: 117.8
C11-C6-C22: 100.7
C6-C7-C8: 112.0

## FC(F)(F)O[C@@]12CCCN[C@@H]1O[C@H](NCc1ccccc1)C2

bond: length (Å)
F1-C2: 1.342
C2-F3: 1.341
C2-F4: 1.324
C2-O5: 1.333
O5-C6: 1.458
C6-C7: 1.522
C7-C8: 1.526
C8-C9: 1.517
C9-N10: 1.460
N10-C11: 1.455
C11-O12: 1.396
O12-C13: 1.456
C13-N14: 1.429
N14-C15: 1.463
C15-C16: 1.506
C16:C17: 1.396
C17:C18: 1.388
C18:C19: 1.393
C19:C20: 1.389
C20:C21: 1.393
C13-C22: 1.533
C11-C6: 1.532
C21:C16: 1.391
C22-C6: 1.524

angle: value (degrees)
F1-C2-F3: 106.1
F1-C2-F4: 107.2
F1-C2-O5: 113.1
F3-C2-F4: 108.0
F3-C2-O5: 113.8
F4-C2-O5: 108.2
C2-O5-C6: 120.8
O5-C6-C7: 112.1
O5-C6-C11: 102.3
O5-C6-C22: 109.2
C7-C6-C11: 113.5
C7-C6-C22: 117.8
C11-C6-C22: 100.3
C6-C7-C8: 112.0

## FC(F)(F)O[C@@]12CCCN[C@H]1O[C@H](NCc1ccccc1)C2

bond: length (Å)
F1-C2: 1.325
C2-F3: 1.342
C2-F4: 1.339
C2-O5: 1.333
O5-C6: 1.458
C6-C7: 1.518
C7-C8: 1.537
C8-C9: 1.534
C9-N10: 1.469
N10-C11: 1.427
C11-O12: 1.405
O12-C13: 1.427
C13-N14: 1.448
N14-C15: 1.468
C15-C16: 1.509
C16:C17: 1.394
C17:C18: 1.392
C18:C19: 1.390
C19:C20: 1.392
C20:C21: 1.390
C13-C22: 1.546
C11-C6: 1.532
C21:C16: 1.395
C22-C6: 1.521

angle: value (degrees)
F1-C2-F3: 107.1
F1-C2-F4: 108.1
F1-C2-O5: 108.3
F3-C2-F4: 105.9
F3-C2-O5: 113.2
F4-C2-O5: 114.0
C2-O5-C6: 120.8
O5-C6-C7: 112.2
O5-C6-C11: 103.9
O5-C6-C22: 109.4
C7-C6-C11: 108.0
C7-C6-C22: 121.6
C11-C6-C22: 99.6
C6-C7-C8: 109.7

## O=[N+]([O-])c1ccc(CC([SiH3])=S)cc1

bond: length (Å)
O1=N2: 1.222
N2-O3: 1.222
N2-C4: 1.469
C4:C5: 1.384
C5:C6: 1.390
C6:C7: 1.394
C7-C8: 1.510
C8-C9: 1.512
C9-Si10: 1.891
C9=S11: 1.625
C7:C12: 1.397
C12:C13: 1.386
C13:C4: 1.387

angle: value (degrees)
O1-N2-O3: 124.9
O1-N2-C4: 117.6
O3-N2-C4: 117.5
N2-C4-C5: 118.8
N2-C4-C13: 118.8
C5-C4-C13: 122.4
C4-C5-C6: 118.4
C5-C6-C7: 120.8
C6-C7-C8: 121.3
C6-C7-C12: 119.3
C8-C7-C12: 119.4
C7-C8-C9: 109.2
C8-C9-Si10: 119.3
C8-C9-S11: 122.1

## Clc1ccncc1C[C@@H]1C[C@@H]2CC[C@H]3NCOC[C@H]3[C@H]12

bond: length (Å)
Cl1-C2: 1.730
C2:C3: 1.384
C3:C4: 1.389
C4:N5: 1.333
N5:C6: 1.335
C6:C7: 1.396
C7-C8: 1.505
C8-C9: 1.517
C9-C10: 1.554
C10-C11: 1.549
C11-C12: 1.526
C12-C13: 1.524
C13-C14: 1.526
C14-N15: 1.469
N15-C16: 1.435
C16-O17: 1.420
O17-C18: 1.414
C18-C19: 1.529
C19-C20: 1.526
C7:C2: 1.394
C20-C9: 1.557
C20-C11: 1.553
C19-C14: 1.542

angle: value (degrees)
Cl1-C2-C3: 119.1
Cl1-C2-C7: 120.0
C3-C2-C7: 120.9
C2-C3-C4: 117.7
C3-C4-N5: 123.5
C4-N5-C6: 117.1
N5-C6-C7: 125.2
C6-C7-C8: 123.3
C6-C7-C2: 115.5
C8-C7-C2: 121.2
C7-C8-C9: 114.7
C8-C9-C10: 115.6
C8-C9-C20: 116.2
C10-C9-C20: 88.0

## CCc1cc(C#N)[nH]n1

bond: length (Å)
C1-C2: 1.527
C2-C3: 1.492
C3:C4: 1.409
C4:C5: 1.379
C5-C6: 1.419
C6#N7: 1.158
C5:N8: 1.356
N8:N9: 1.337
N9:C3: 1.334

angle: value (degrees)
C1-C2-C3: 112.1
C2-C3-C4: 128.3
C2-C3-N9: 120.7
C4-C3-N9: 111.0
C3-C4-C5: 104.7
C4-C5-C6: 131.4
C4-C5-N8: 106.5
C6-C5-N8: 122.1
C5-C6-N7: 179.3
C5-N8-N9: 112.5
N8-N9-C3: 105.3